One bond to hydrogen stretched or pressed, calculated positions (Å) and forces (eV/Å, ±0.009). Atoms in the order of the SMILES, hydrogens last

| molecule | bond | relaxed length (Å) | length (Å) | force on H, away from its neighbour (eV/Å) | energy above the relaxed shape (eV) |
| --- | --- | --- | --- | --- | --- |
| COCC(=O)CC(=O)C(F)F | C1–H13 | 1.084 | 0.997 | 3.859 | 0.155 |

COCC(=O)CC(=O)C(F)F

19
positions, forces
C 0.128 -1.321 2.218 3.508 0.917 -0.619
O 0.219 -1.024 0.841 0.050 0.021 -0.054
C 1.515 -0.623 0.474 -0.040 0.013 -0.001
C 1.497 -0.125 -0.955 0.030 -0.004 -0.022
O 2.523 0.012 -1.575 -0.022 -0.003 0.009
C 0.142 0.199 -1.544 0.019 0.017 0.007
C -0.573 1.239 -0.720 -0.018 0.007 -0.009
O -0.023 1.997 0.041 0.005 -0.001 0.003
C -2.085 1.341 -0.914 0.031 0.012 0.029
F -2.351 1.507 -2.232 -0.008 -0.001 -0.020
F -2.666 0.184 -0.523 -0.013 -0.020 -0.001
H 0.402 -0.451 2.821 0.060 0.000 -0.014
H -0.819 -1.571 2.406 -3.669 -0.970 0.702
H 0.783 -2.155 2.483 0.063 0.030 -0.001
H 1.862 0.206 1.102 0.004 -0.009 -0.002
H 2.234 -1.443 0.552 0.009 -0.003 -0.002
H -0.475 -0.699 -1.588 -0.004 -0.008 -0.004
H 0.279 0.581 -2.556 -0.002 -0.003 0.003
H -2.506 2.169 -0.348 -0.002 0.004 -0.003